**Bond lengths and angles of N[C@](O)([SiH3])Cc1ccccc1 (computed, isolated molecules, atoms numbered as in the SMILES, hydrogens last)**

| bond | length (Å) |
| --- | --- |
| N1-C2 | 1.437 |
| C2-O3 | 1.445 |
| C2-Si4 | 1.906 |
| C2-C5 | 1.534 |
| C5-C6 | 1.503 |
| C6:C7 | 1.396 |
| C7:C8 | 1.390 |
| C8:C9 | 1.391 |
| C9:C10 | 1.390 |
| C10:C11 | 1.392 |
| C11:C6 | 1.396 |

| angle | value (degrees) |
| --- | --- |
| N1-C2-O3 | 108.7 |
| N1-C2-Si4 | 107.2 |
| N1-C2-C5 | 107.7 |
| O3-C2-Si4 | 108.4 |
| O3-C2-C5 | 110.0 |
| Si4-C2-C5 | 114.6 |
| C2-C5-C6 | 113.5 |
| C5-C6-C7 | 120.7 |
| C5-C6-C11 | 120.8 |
| C7-C6-C11 | 118.5 |
| C6-C7-C8 | 120.9 |
| C7-C8-C9 | 120.1 |
| C8-C9-C10 | 119.6 |
| C9-C10-C11 | 120.1 |